# Reaction energies (computed, gas phase, 298.15 K, machine-learned potential, ±0.03 eV)

reaction: reaction enthalpy (eV); ΔG (eV); log10 K
O=C(O)c1cc(C(=O)O)on1 + C = Cc1cc(C(=O)O)on1 + O=CO: 0.088; -0.007; 0.1
O=C(O)c1cc(C(=O)O)on1 + CN = CNC(=O)c1cc(C(=O)O)on1 + O: -0.513; -0.492; 8.3
O=C(O)c1cc(C(=O)O)on1 = O=C(O)c1ccno1 + O=C=O: -0.397; -0.852; 14.4
O=C(O)c1cc(C(=O)O)on1 + O[N+](=O)[O-] = O=C(O)c1noc(C(=O)O)c1[N+](=O)[O-] + O: -0.608; -0.556; 9.4
C=Cc1cncc(F)c1 + O = OCCc1cncc(F)c1: -0.309; 0.178; -3.0
C=Cc1cncc(F)c1 + Br = Fc1cncc(CCBr)c1: -0.631; -0.177; 3.0
C=Cc1cncc(F)c1 + ClCl = C=Cc1cncc(F)c1Cl + Cl: -1.125; -1.090; 18.4
C=Cc1cncc(F)c1 + C=CC=C = Fc1cncc(C2CC=CCC2)c1: -1.643; -0.997; 16.9
CC(=O)c1cc(C(C)=O)c(F)o1 + ClCl = CC(=O)c1cc(C(=O)CCl)c(F)o1 + Cl: -1.024; -0.982; 16.6
CC(=O)c1cc(C(C)=O)c(F)o1 + NO = CC(=O)c1cc(C(C)=NO)c(F)o1 + O: -0.454; -0.394; 6.7
CC(=O)c1cc(C(C)=O)c(F)o1 + ClCl = CC(=O)c1cc(C(=O)CCl)oc1F + Cl: -1.008; -0.966; 16.3
CC(=O)c1cc(C(C)=O)c(F)o1 + C#N = CC(=O)c1cc(C(C)(O)C#N)oc1F: -0.268; 0.235; -4.0
CN(C)C1CCN(F)CC1 + ClCl = CN(C)C1CCN(F)CC1Cl + Cl: -1.292; -1.261; 21.3
CN(C)C1CCN(F)CC1 + ClCl = CN(C)C1CCN(F)C(Cl)C1 + Cl: -1.409; -1.376; 23.3
CC(=O)NCOOC(C)=O + [H][H] = CC(=O)NCO + CC(=O)O: -3.219; -3.421; 57.8
CC(=O)NCOOC(C)=O + ClCl = CC(=O)NCOOC(=O)CCl + Cl: -0.981; -0.943; 15.9
CC(=O)NCOOC(C)=O + O = CC(=O)O + CC(=O)OOCN: 0.201; 0.090; -1.5
CC(=O)NCOOC(C)=O + C = CC + CC(=O)NCOOC=O: 0.537; 0.460; -7.8
CC(CN(C)C)S(C)(=O)=O + C = CC(C)S(C)(=O)=O + CN(C)C: 0.182; 0.109; -1.8
CC(CN(C)C)S(C)(=O)=O + ClCl = CC(CN(C)C)S(=O)(=O)CCl + Cl: -1.063; -1.022; 17.3
CC(CN(C)C)S(C)(=O)=O + ClCl = CN(C)CC(CCl)S(C)(=O)=O + Cl: -1.151; -1.128; 19.1
CC(CN(C)C)S(C)(=O)=O + C = CCN(C)C + CCS(C)(=O)=O: 0.232; 0.115; -1.9